Tautomers, calculated (isolated molecules, 298.15 K, machine-learned potential, ±0.5 kcal/mol)

tautomer A,tautomer B,ΔH (A to B) (kcal/mol),ΔG (A to B) (kcal/mol)
C#CCN=C(O)OC=C(O)OC,C#CCNC(=O)OCC(=O)OC,-45.6,-46.1
C#CCNC(=O)OC=C(O)OC,C#CCNC(=O)OCC(=O)OC,-27.7,-27.3
C#CCN=C(O)OCC(=O)OC,C#CCNC(=O)OCC(=O)OC,-19.0,-19.3